Conformers of C=C[C@]1(O)CC[C@H](Oc2cccc(S(C)(=O)=O)c2C(F)F)C1 (computed, gas phase, atoms numbered as in the SMILES, hydrogens last, machine-learned potential, ±0.4 kJ/mol):

conformer: shape, ΔE (kJ/mol)
1: C1-C2-C3-O4 7°; C2-C3-O4-H26 61°; C6-C7-O8-C9 75°; C7-O8-C9-C10 -3°; C12-C13-S14-C15 -109°, 0.00
2: C1-C2-C3-O4 -5°; C2-C3-O4-H26 -60°; C6-C7-O8-C9 179°; C7-O8-C9-C10 -9°; C12-C13-S14-C15 -100°, 7.34
3: C1-C2-C3-O4 -6°; C2-C3-O4-H26 -61°; C6-C7-O8-C9 172°; C7-O8-C9-C10 1°; C12-C13-S14-C15 100°, 8.67
4: C1-C2-C3-O4 -6°; C2-C3-O4-H26 -61°; C6-C7-O8-C9 175°; C7-O8-C9-C10 -4°; C12-C13-S14-C15 128°, 9.82
5: C1-C2-C3-O4 6°; C2-C3-O4-H26 60°; C6-C7-O8-C9 77°; C7-O8-C9-C10 -6°; C12-C13-S14-C15 1°, 12.33